# Computed reaction enthalpies from bond strengths (isolated molecules, 298.15 K, bond dissociation enthalpies in kcal/mol, ±0.5 kcal/mol)

COC(=O)COC(=O)CS + [H][H] → C + O=C(O)COC(=O)CS: ΔH -22.2 kcal/mol
  broken: C-O in COC(=O)COC(=O)CS 90.4, H-H in [H][H] 104.1
  formed: C-H in C 104.7, O-H in O=C(O)COC(=O)CS 112.0